# Calculated torsional profiles of CSC[Si](C)(C)C (gas phase, the rest relaxed at each angle, atoms numbered as in the SMILES, hydrogens last, ±0.1 kcal/mol)

| S2-C3-Si4-C5 angle (degrees) | energy (kcal/mol) |
| --- | --- |
| 0 | 1.6 |
| 30 | 0.7 |
| 60 | 0.0 |
| 90 | 0.6 |
| 120 | 1.6 |
| 150 | 0.7 |
| 180 | 0.0 |
| 210 | 0.7 |
| 240 | 1.6 |
| 270 | 0.6 |
| 300 | 0.0 |
| 330 | 0.7 |